A relaxed molecule, computed positions (bohr). Atoms in the order of the SMILES, hydrogens last

**C#CCC(=O)C=O**

atom x y z
C1 4.893 2.088 -0.483
C2 2.706 1.648 -0.042
C3 0.063 1.126 0.493
C4 -0.798 -1.449 -0.401
O5 0.504 -3.005 -1.437
C6 -3.567 -2.074 0.082
O7 -4.996 -0.619 1.093
H8 6.823 2.470 -0.872
H9 -0.324 1.241 2.517
H10 -1.170 2.537 -0.371
H11 -4.135 -3.964 -0.578

Bonds of each atom but hydrogen, with their lengths:
C1: C2 2.274, H8 2.006
C2: C1 2.274, C3 2.747
C3: C2 2.747, C4 2.859, H9 2.064, H10 2.063
C4: C3 2.859, O5 2.278, C6 2.879
O5: C4 2.278
C6: C4 2.879, O7 2.276, H11 2.081
O7: C6 2.276